## Computed geometry of COC(=O)c1nn[nH]c1Cl, C4H4ClN3O2 (gas phase, Å, at the energy minimum)

14
COC(=O)c1nn[nH]c1Cl
C -2.434 0.856 -1.236
O -1.514 -0.017 -0.568
C -0.329 0.532 -0.312
O -0.017 1.663 -0.595
C 0.579 -0.407 0.365
N 0.267 -1.695 0.691
N 1.281 -2.250 1.275
N 2.261 -1.326 1.335
C 1.869 -0.166 0.780
Cl 2.880 1.183 0.705
H -3.335 0.272 -1.372
H -2.629 1.734 -0.627
H -2.027 1.168 -2.194
H 3.150 -1.547 1.751

Rotational constants (GHz): 1.889, 0.879, 0.602